# Computed conformers of C=C(/C=C/C1CCC1)c1ccco1 (gas phase, atoms numbered as in the SMILES, hydrogens last, ±0.004 eV)

conformer,shape,relative energy (eV)
1,C1-C2-C3-C4 -160°; C3-C4-C5-C6 128°; C1-C2-C9-C10 -154°,0.000
2,C1-C2-C3-C4 -40°; C3-C4-C5-C6 -128°; C1-C2-C9-C10 174°,0.007
3,C1-C2-C3-C4 -40°; C3-C4-C5-C6 8°; C1-C2-C9-C10 175°,0.069